Computed bonds broken and formed (isolated molecules, 298.15 K, bond dissociation enthalpies in kJ/mol, machine-learned potential, ±2 kJ/mol)

CCCNS(=O)(=O)CC(=O)O + Cl → CCCCl + NS(=O)(=O)CC(=O)O; broken C-N in CCCNS(=O)(=O)CC(=O)O 387.2, Cl-H in Cl 431.1; formed C-Cl in CCCCl 356.2, N-H in NS(=O)(=O)CC(=O)O 455.2; ΔH 818.3 - 811.4 = 6.9 kJ/mol

Cc1cccc(C=CCO)c1 + [H][H] → C + OCC=Cc1ccccc1; broken C-C in Cc1cccc(C=CCO)c1 431.9, H-H in [H][H] 435.4; formed C-H in C 438.0, C-H in OCC=Cc1ccccc1 471.1; ΔH 867.3 - 909.1 = -41.8 kJ/mol

CCc1cnccc1S + ClCl → CCCl + Sc1ccncc1Cl; broken C-C in CCc1cnccc1S 434.0, Cl-Cl in ClCl 242.0; formed C-Cl in CCCl 354.2, C-Cl in Sc1ccncc1Cl 405.7; ΔH 676.0 - 759.9 = -83.9 kJ/mol